**Electron affinities of radicals, calculated (isolated molecules, 298.15 K, ±2 kJ/mol)**

radical: anion; electron affinity (kJ/mol)
COC1=CC=C(CO)[N]1: COc1ccc(CO)[n-]1; 186
CC(C)N1CCC([O])CC1: CC(C)N1CCC([O-])CC1; 195
C=CC(=O)OCCC[O]: C=CC(=O)OCCC[O-]; 201
[CH2]C(=O)NN1CCC(C(F)(F)F)CC1=O: [CH2-]C(=O)NN1CCC(C(F)(F)F)CC1=O; 205
COc1ccc(C[O])[nH]1: COc1ccc(C[O-])[nH]1; 220
CC(=O)NN1CCC(C(F)(F)F)[CH]C1=O: CC(=O)NN1CCC(C(F)(F)F)[CH-]C1=O; 228
CC(=O)[N]N1CCC(C(F)(F)F)CC1=O: CC(=O)[N-]N1CCC(C(F)(F)F)CC1=O; 272
CS(=O)(=O)C(O)(O)[CH]C(N)=O: CS(=O)(=O)C(O)(O)[CH-]C(N)=O; 278
[CH2]S(=O)(=O)C(O)(O)CC(N)=O: [CH2-]S(=O)(=O)C(O)(O)CC(N)=O; 282
[CH2]S(=O)(=O)c1cc(Br)cc(C(=O)O)n1: [CH2-]S(=O)(=O)c1cc(Br)cc(C(=O)O)n1; 300
NC(=O)C1=CC=C(C(F)F)[N]1: NC(=O)c1ccc(C(F)F)[n-]1; 319
[NH]C(=O)c1ccc(C(F)F)[nH]1: [NH-]C(=O)c1ccc(C(F)F)[nH]1; 320
CS(=O)(=O)C(O)(O)CC([NH])=O: CS(=O)(=O)C(O)(O)CC([NH-])=O; 391
CS(=O)(=O)c1cc(Br)cc(C([O])=O)n1: CS(=O)(=O)c1cc(Br)cc(C(=O)[O-])n1; 412